**Isomers (calculated, gas phase, 298.15 K)**

C8H14O4 (±0.9 kJ/mol):

isomer: relative enthalpy (kJ/mol)
- O=C(C[C@H](O)CCO)C[C@@H]1CO1: 8
- O=C(C[C@H](O)CCO)C[C@H]1CO1: 0

C8H14O2S (±2 kJ/mol):

- C=C(C)C[C@H](C)OC(=O)CS: 0
- C=C(C)CSC(=O)CCCO: 29

C13H26N2O (±1.1 kJ/mol):

- CN[C@]12CCCC[C@@]1(N(C)C)C[C@@H](C)OC2: 22
- CN[C@]12CCCC[C@]1(N(C)C)C[C@H](C)OC2: 8
- CN[C@]12CCCC[C@]1(N(C)C)C[C@@H](C)OC2: 25
- CN[C@]12CCCC[C@@]1(N(C)C)C[C@H](C)OC2: 0